**Computed isomers (gas phase, 298.15 K)**

C16H13N3O4S (±0.04 eV):

| isomer | relative enthalpy (eV) |
| --- | --- |
| COC(=O)c1cccc2c(C(=O)O)cc(N(C)c3ncsn3)cc12 | 0.000 |
| O=C(c1nc[nH]c1O)c1ncsc1[C@H](O)c1cccc2c1OCC2 | 0.954 |

C11H14N4O4S (±0.013 eV):

| isomer | relative enthalpy (eV) |
| --- | --- |
| O=[N+]([O-])c1ccc(NO)nc1/N=C/[C@H]1CCS[C@H](O)C1 | 0.000 |
| O=[N+]([O-])c1ccc(NO)nc1/N=C\[C@H]1CCS[C@H](O)C1 | 0.061 |
| O=[N+]([O-])c1ccc(NO)nc1/N=C/[C@H]1CCS[C@@H](O)C1 | 0.139 |
| O=[N+]([O-])c1ccc(NO)nc1/N=C\[C@H]1CCS[C@@H](O)C1 | 0.177 |

C9H11N (±0.009 eV):

| isomer | relative enthalpy (eV) |
| --- | --- |
| C/N=C/Cc1ccccc1 | 0.000 |
| C/N=C\Cc1ccccc1 | 0.160 |

C10H13N3 (±0.01 eV):

| isomer | relative enthalpy (eV) |
| --- | --- |
| c1ncc2c(n1)N[C@H]1CCCC[C@@H]21 | 0.000 |
| c1ncc2c(n1)N[C@H]1CCCC[C@H]21 | 0.081 |

C13H15N5 (±0.03 eV):

| isomer | relative enthalpy (eV) |
| --- | --- |
| Cc1ncc(/C=C/c2nnn[nH]2)c2c1CCCC2 | 0.000 |
| c1ncc2cc(/N=N/[C@H]3CCCNC3)ccc2n1 | 0.091 |
| c1ccc(CN[C@H]2Cc3ncnnc3CN2)cc1 | 0.137 |
| CCc1cccc(/N=N/c2ncncc2NC)c1 | 0.295 |
| C(=C/[C@H]1Cc2ccccc2CCN1)/c1nnn[nH]1 | 0.452 |
| c1cc(CC[C@H]2CCCc3nncnc32)cnn1 | 0.724 |
| CN(C)Cc1cnnc(/C=N/c2ccccc2)n1 | 0.983 |
| C#Cc1cc[nH]c1CN[C@H]1CCc2nn[nH]c2C1 | 1.361 |

C16H18N2S (±0.013 eV):

| isomer | relative enthalpy (eV) |
| --- | --- |
| C[C@H](c1ccc2ccnnc2c1)[C@]12CCCC[C@H]1S2 | 0.000 |
| C[C@H](c1ccc2ccnnc2c1)[C@@]12CCCC[C@@H]1S2 | 0.002 |
| C[C@H](c1ccc2ccnnc2c1)[C@@]12CCCC[C@H]1S2 | 1.418 |

C9H8FNO3 (±0.01 eV):

| isomer | relative enthalpy (eV) |
| --- | --- |
| O=C1NC(=O)[C@H](c2ccco2)[C@H]1CF | 0.000 |
| O=C1NC(=O)[C@H](c2ccco2)[C@@H]1CF | 0.071 |

C8H12OS (±0.009 eV):

| isomer | relative enthalpy (eV) |
| --- | --- |
| C=CC(C=C)S/C=C/OC | 0.000 |
| C=CC(C=C)S/C=C\OC | 0.085 |